Tautomers (calculated, isolated molecules, 298.15 K, machine-learned potential, ±3 kJ/mol):

| tautomer A | tautomer B | ΔH (A to B) (kJ/mol) | ΔG (A to B) (kJ/mol) | B at equilibrium (%) |
| --- | --- | --- | --- | --- |
| N#Cc1nc2ccc(C3CC3)cc2[nH]1 | N#Cc1nc2cc(C3CC3)ccc2[nH]1 | 1.6 | 1.5 | 35 |